Calculated enthalpies of isomers (isolated molecules, 298.15 K)

C10H9N3OS (±3 kJ/mol)

isomer                         relative enthalpy (kJ/mol)
O=C(Nc1ccccc1)Nc1nccs1         0.0
Cc1cccc(NC(=O)c2cnsn2)c1       30.6
C[S@@](=O)c1nccc(-c2ccncc2)n1  185.7

C13H14O (±3 kJ/mol)

isomer                           relative enthalpy (kJ/mol)
O[C@H]1C=C[C@@H](Cc2ccccc2)C=C1  0.0
CC#C[C@@H]1CC[C@H]1Oc1ccccc1     163.2
C#CC/C(C)=C\c1ccc(OC)cc1         163.7
COc1ccc(C=C=CC2CC2)cc1           188.4

C9H14O3 (±0.9 kJ/mol)

isomer                        relative enthalpy (kJ/mol)
C=CC[C@@H]1COC(=O)[C@H]1CCO   0.0
C=CC[C@@H]1COC(=O)[C@@H]1CCO  3.9

C15H25NO3S2 (±1.3 kJ/mol)

isomer                                                   relative enthalpy (kJ/mol)
CS[C@@H]1C[C@]2(C(=O)OCS)CC[C@@H](C)CN[C@]2(C(C)=O)C1    0.0
CS[C@@H]1C[C@@]2(C(=O)OCS)CC[C@H](C)CN[C@]2(C(C)=O)C1    6.1
CS[C@@H]1C[C@@]2(C(=O)OCS)CC[C@@H](C)CN[C@@]2(C(C)=O)C1  9.2
CS[C@@H]1C[C@]2(C(=O)OCS)CC[C@@H](C)CN[C@@]2(C(C)=O)C1   11.2

C8H14ClN (±1.9 kJ/mol)

isomer                       relative enthalpy (kJ/mol)
Cl[C@@H]1CCC[C@@H](C2CC2)N1  0.0
CC(C)(C)/C=C/C=N/CCl         32.7
C=C[C@@H](N/C=C\Cl)C(C)C     62.3

C14H12FN5OS (±4 kJ/mol)

isomer                                       relative enthalpy (kJ/mol)
Cc1ccnc(Oc2c(F)c[nH]c2Nc2cncc(S)n2)c1        0.0
C[C@@H](Sc1oc(F)cc1/C=C/c1nc[nH]n1)c1cnccn1  64.4